# Computed conformers of CS[C@H]1[C@H](NN)O[C@H]2C[C@H](/C=N\O)CC[C@]12C[C@@H]1CN1 (gas phase, atoms numbered as in the SMILES, hydrogens last, ±0.1 kcal/mol)

conformer: shape | energy above the lowest (kcal/mol)
1: C1-S2-C3-C4 74°; C3-C4-N5-N6 -173°; C4-N5-N6-H27 -86°; C9-C10-C11-N12 73°; C11-N12-O13-H34 178° | 0.00
2: C1-S2-C3-C4 162°; C3-C4-N5-N6 164°; C4-N5-N6-H27 -98°; C9-C10-C11-N12 76°; C11-N12-O13-H34 179°; O7 on C8 equatorial; C11 on C10 axial; C17 on C16 axial; C3 on C16 equatorial | 0.11
3: C1-S2-C3-C4 137°; C3-C4-N5-N6 74°; C4-N5-N6-H27 -89°; C9-C10-C11-N12 77°; C11-N12-O13-H34 179°; O7 on C8 equatorial; C11 on C10 axial; C17 on C16 axial; C3 on C16 equatorial | 0.84
4: C1-S2-C3-C4 92°; C3-C4-N5-N6 -174°; C4-N5-N6-H27 -85°; C9-C10-C11-N12 74°; C11-N12-O13-H34 178° | 2.16
5: C1-S2-C3-C4 79°; C3-C4-N5-N6 -173°; C4-N5-N6-H27 32°; C9-C10-C11-N12 154°; C11-N12-O13-H34 -177° | 2.35